## Reaction enthalpies from bond strengths (calculated, isolated molecules, 298.15 K, bond dissociation enthalpies in kcal/mol, machine-learned potential, ±0.5 kcal/mol)

CC(C)COCC(N)=O + BrBr → NC(=O)COCBr + CC(C)Br
Broken: C-C in CC(C)COCC(N)=O 86.4, Br-Br in BrBr 46.0
Formed: C-Br in NC(=O)COCBr 68.9, C-Br in CC(C)Br 71.2
ΔH = 132.4 - 140.1 = -7.7 kcal/mol